## Reaction thermochemistry, computed (isolated molecules, 298.15 K, ±2 kJ/mol)

reaction: type | heat of reaction (kJ/mol)
OCOB(O)O + ClCl → OB(O)OC(O)Cl + Cl: chlorination of a saturated carbon | -142.9
OCOB(O)O → O=COB(O)O + [H][H]: loss of hydrogen from the alcohol | 22.2